Reaction enthalpies from bond strengths (calculated, gas phase, 298.15 K, bond dissociation enthalpies in kcal/mol, machine-learned potential, ±0.5 kcal/mol):

CCc1ncnc(C(C)(C)CCO)n1 + ClCl (chlorine) -> Cl (hydrogen chloride) + CCc1nc(Cl)nc(C(C)(C)CCO)n1: ΔH -30.5 kcal/mol
  broken: H-C in CCc1ncnc(C(C)(C)CCO)n1 107.2, Cl-Cl in ClCl (chlorine) 57.8
  formed: H-Cl in Cl (hydrogen chloride) 103.0, C-Cl in CCc1nc(Cl)nc(C(C)(C)CCO)n1 92.5

CCc1ncnc(N)n1 + CCl (chloromethane) -> C (methane) + Nc1ncnc(CCCl)n1: ΔH -4.4 kcal/mol
  broken: H-C in CCc1ncnc(N)n1 102.3, C-Cl in CCl (chloromethane) 83.6
  formed: H-C in C (methane) 104.7, C-Cl in Nc1ncnc(CCCl)n1 85.6

CCc1ncoc1NC + Cl (hydrogen chloride) -> CCc1ncoc1NCCl + [H][H] (hydrogen): ΔH 13.2 kcal/mol
  broken: C-H in CCc1ncoc1NC 93.4, Cl-H in Cl (hydrogen chloride) 103.0
  formed: C-Cl in CCc1ncoc1NCCl 79.1, H-H in [H][H] (hydrogen) 104.1

CCc1nn[nH]c1NO + ClCl (chlorine) -> ONc1[nH]nnc1Cl + CCCl (chloroethane): ΔH -17.3 kcal/mol
  broken: C-C in CCc1nn[nH]c1NO 111.1, Cl-Cl in ClCl (chlorine) 57.8
  formed: C-Cl in ONc1[nH]nnc1Cl 101.5, C-Cl in CCCl (chloroethane) 84.7